A relaxed molecule, calculated positions (Å). Atoms in no particular order

31
C12H15ClO3
H 3.506 -0.983 -0.290
C 2.242 0.698 0.033
C -0.927 -0.536 -2.749
C -2.198 0.060 2.004
C 1.353 0.233 1.172
C 2.821 -0.359 -0.868
H -2.556 -0.417 2.911
O -0.501 1.739 0.603
C -0.916 -2.540 -1.398
H -1.021 -3.613 -1.326
C -0.136 2.681 1.605
C -0.665 0.226 -1.615
H 1.594 0.805 2.066
H -0.365 2.302 2.601
H -1.035 -0.068 -3.717
C -0.651 -1.769 -0.273
O 2.478 1.877 -0.124
O -0.784 -0.082 2.019
H 2.031 -1.009 -1.243
H 3.355 0.106 -1.691
H -0.550 -2.244 0.692
H -2.489 1.109 2.000
C -0.525 -0.385 -0.372
H -2.638 -0.432 1.135
C -0.144 0.414 0.864
H 1.511 -0.824 1.383
H -0.732 3.568 1.411
Cl -1.368 -2.866 -4.039
H -0.566 1.298 -1.693
H 0.921 2.930 1.529
C -1.047 -1.912 -2.631

Bonds of each atom but hydrogen, with their lengths:
C2: C5 1.518, C6 1.505, O17 1.213
C3: C12 1.391, H15 1.081, C31 1.386
C4: H7 1.086, O18 1.421, H22 1.089, H24 1.091
C5: C2 1.518, H13 1.088, C25 1.539, H26 1.089
C6: H1 1.092, C2 1.505, H19 1.090, H20 1.086
O8: C11 1.423, C25 1.397
C9: H10 1.081, C16 1.389, C31 1.390
C11: O8 1.423, H14 1.090, H27 1.086, H30 1.089
C12: C3 1.391, C23 1.392, H29 1.079
C16: C9 1.389, H21 1.080, C23 1.393
O17: C2 1.213
O18: C4 1.421, C25 1.411
C23: C12 1.392, C16 1.393, C25 1.520
C25: C5 1.539, O8 1.397, O18 1.411, C23 1.520
Cl28: C31 1.731
C31: C3 1.386, C9 1.390, Cl28 1.731

Double bond: C2=O17
Aromatic bonds: C3:C12, C3:C31, C9:C16, C9:C31, C12:C23, C16:C23

SMILES: COC(CC(C)=O)(OC)c1ccc(Cl)cc1

Atoms in the order of the SMILES: C11, O8, C25, C5, C2, C6, O17, O18, C4, C23, C16, C9, C31, Cl28, C3, C12